**Conformers of CSC(=O)CC(=O)C(F)F, calculated (gas phase, atoms numbered as in the SMILES, hydrogens last, from a machine-learned potential, ±0.1 kcal/mol)**

conformer	shape	ΔE (kcal/mol)
1	C1-S2-C3-O4 0°; S2-C3-C5-C6 176°; C3-C5-C6-O7 119°; C5-C6-C8-F9 -23°	0.00
2	C1-S2-C3-O4 1°; S2-C3-C5-C6 -159°; C3-C5-C6-O7 -101°; C5-C6-C8-F9 82°	0.38
3	C1-S2-C3-O4 -3°; S2-C3-C5-C6 -93°; C3-C5-C6-O7 -1°; C5-C6-C8-F9 -63°	0.39
4	C1-S2-C3-O4 -3°; S2-C3-C5-C6 -98°; C3-C5-C6-O7 6°; C5-C6-C8-F9 -55°	0.40